Computed geometry (gas phase, Å, at the energy minimum)

32
C10H10F3NO7S
F 2.14 -1.86 0.84
S 2.83 -1.74 -2.14
C -0.72 0.37 1.97
C 0.72 -0.87 -1.49
H -3.01 2.51 -1.19
C 0.77 0.52 2.18
O -0.12 -0.48 -0.43
C 1.50 -2.76 0.08
C 2.07 -0.15 -1.63
C -0.67 0.80 -0.58
H -0.98 -0.67 1.81
H 2.46 0.20 -0.68
C 1.28 -2.28 -1.33
H 0.74 -3.06 -1.86
C -2.36 2.18 -1.99
H 2.14 -0.13 3.27
F 0.34 -3.03 0.69
H 0.10 1.54 -0.85
O -2.13 -0.19 -2.17
H 2.12 0.63 -2.39
C -1.19 1.23 0.79
H 0.17 -0.83 -2.44
N -1.46 0.84 3.18
F 2.23 -3.88 0.10
H -1.57 2.93 -2.08
H -2.91 2.10 -2.92
O -0.93 1.70 3.85
O -1.89 2.19 0.95
O -2.55 0.34 3.38
O 1.47 1.24 1.53
C -1.79 0.84 -1.64
O 1.19 -0.26 3.17
SMILES: CC(=O)[C@H](O[C@H]1CS[C@H]1C(F)(F)F)C(=O)[C@@H](C(=O)O)[N+](=O)[O-]